Distorted molecules: calculated positions (Å) and forces (kcal/mol/Å, ±0.2); atoms in the order of the SMILES, hydrogens last

**CC(=O)OCC(=O)C(=O)CCF**

Energy above the relaxed shape: 82.5 kcal/mol

atom x y z Fx Fy Fz
C1 -3.930 0.146 1.299 -0.5 -1.0 0.1
C2 -2.697 -0.354 0.618 0.2 -2.6 1.4
O3 -2.073 -1.342 0.908 -0.9 2.2 -0.2
O4 -2.347 0.459 -0.407 4.6 1.6 2.3
C5 -1.140 0.090 -1.046 8.0 -6.2 -11.4
C6 0.050 0.371 -0.155 -16.9 13.3 34.2
O7 -0.025 0.945 0.902 -40.1 33.5 45.9
C8 1.385 0.030 -0.360 -44.3 -133.0 -333.5
O9 1.450 -0.582 -1.807 -10.8 62.9 143.1
C10 2.582 0.020 0.229 80.4 21.8 99.1
C11 3.893 -0.149 -0.491 -5.7 -0.4 -18.5
F12 4.115 0.960 -1.292 0.1 -2.3 2.8
H13 -4.740 0.238 0.578 0.3 0.1 0.1
H14 -3.735 1.133 1.710 0.1 0.5 0.2
H15 -4.208 -0.541 2.092 0.1 0.3 -0.6
H16 -1.139 -0.963 -1.326 0.7 1.7 0.7
H17 -1.066 0.690 -1.949 0.3 -0.3 0.9
H18 2.533 0.979 0.744 19.2 4.8 19.0
H19 2.473 -0.745 1.005 9.8 0.9 10.9
H20 4.718 -0.217 0.216 -3.5 1.4 2.8
H21 3.884 -1.026 -1.134 -1.2 0.7 0.7

Bond to hydrogen, length, relaxed length, force on H away from its neighbour:
C1–H13 1.088 1.088 -0.3
C1–H14 1.087 1.087 0.5
C1–H15 1.085 1.085 -0.7
C5–H16 1.090 1.090 -1.8
C5–H17 1.087 1.087 -0.9
C10–H18 1.090 1.090 12.3
C10–H19 1.095 1.095 6.1
C11–H20 1.089 1.089 -0.9
C11–H21 1.088 1.088 -1.0

**C=NC(=O)CS**

Energy above the relaxed shape: 6.9 kcal/mol

atom x y z Fx Fy Fz
C1 -0.329 1.853 -0.612 7.0 23.9 15.7
N2 -0.597 0.626 -0.730 22.3 -27.3 -8.1
C3 0.553 -0.295 -0.601 -43.5 30.5 -2.6
O4 1.581 -0.143 -1.188 10.1 1.4 -4.4
C5 0.204 -1.442 0.271 99.0 2.5 23.8
S6 -0.194 -0.971 1.933 7.9 2.0 22.4
H7 -1.137 2.588 -0.722 8.4 -6.7 -1.1
H8 0.672 2.223 -0.298 -12.8 -4.6 -9.6
H9 1.168 -2.056 0.332 -33.1 14.7 1.2
H10 -0.537 -2.018 -0.097 -55.2 -41.1 -33.8
H11 -1.367 -0.425 1.676 -10.1 4.6 -3.5

Bond to hydrogen, length, relaxed length, force on H away from its neighbour:
C1–H7 1.098 1.083 -10.6
C1–H8 1.112 1.089 -15.8
C5–H9 1.145 1.086 -35.7
C5–H10 1.008 1.088 76.4
S6–H11 1.319 1.338 11.6